Calculated geometry of N#CNC(=O)NC(F)(F)F, C3H2F3N3O (isolated molecules, Å, at the energy minimum):

Rotational constants (GHz): 2.337, 0.888, 0.724

12
N#CNC(=O)NC(F)(F)F C3H2F3N3O
O 0.0809 0.1024 1.9644
H -0.1077 -0.0412 -1.2063
N 1.6673 -0.5454 0.4791
C 0.3894 -0.0783 0.8193
H 2.2854 -0.7177 1.2539
N 2.3428 -0.9412 -1.8892
F -2.4953 -0.2355 0.5911
C -1.7451 0.5993 -0.1139
F -2.2685 0.7077 -1.3332
N -0.4188 0.1363 -0.2659
C 2.0719 -0.7716 -0.7738
F -1.8024 1.7852 0.4744